# Computed proton affinities (gas phase, 298.15 K, ±0.02 eV)

## CC(=O)NC=CC[N+](=O)[O-]

ion formed: atom | proton affinity (eV)
CC(=[OH+])NC=CC[N+](=O)[O-]: O | 8.869

## C[Si](C)(C)C(N)C(=O)O

C[Si](C)(C)C([NH3+])C(=O)O: N | 9.621
C[Si](C)(C)C(N)C(O)=[OH+]: O | 9.162

## CCC[Si](C)(C)c1nc2cc(Nc3cnc(OC)cn3)nnc2o1

CCC[Si](C)(C)c1nc2cc(Nc3cnc(OC)cn3)[nH+]nc2o1: N | 10.376
CCC[Si](C)(C)c1nc2cc(Nc3cnc(OC)c[nH+]3)nnc2o1: N | 10.111
CCC[Si](C)(C)c1nc2cc(Nc3cnc(OC)cn3)n[nH+]c2o1: N | 9.844
CCC[Si](C)(C)c1nc2cc(Nc3c[nH+]c(OC)cn3)nnc2o1: N | 9.705
CCC[Si](C)(C)c1[nH+]c2cc(Nc3cnc(OC)cn3)nnc2o1: N | 9.638
CCC[Si](C)(C)c1nc2cc([NH2+]c3cnc(OC)cn3)nnc2o1: N | 9.171
CCC[Si](C)(C)c1nc2cc(Nc3cnc([OH+]C)cn3)nnc2o1: O | 8.238